A distorted molecule: computed positions (Å), displacements from the relaxed shape (Å), forces (meV/Å, ±9) and work on the way back, half of force times distance (meV); atoms in the order of the SMILES, hydrogens last

## N#CCC(=O)F

atom  x (Å)   y (Å)   z (Å)   dx (Å)  dy (Å)  dz (Å)  Fx (meV/Å)  Fy (meV/Å)  Fz (meV/Å)  work (meV)
N1    -2.345  -0.304  -0.570  0.079   -0.055  0.052   8146        1308        708         -304
C2    -1.110  -0.087  -0.483  0.197   -0.108  0.036   -7587       -809        -2027       740
C3    0.347   0.317   -0.343  0.246   -0.070  0.049   -7217       4294        -1470       1074
C4    0.689   -0.295  0.847   -0.093  0.005   0.080   5364        11901       -516        240
O5    1.475   0.254   1.508   0.003   0.053   -0.074  2158        2035        4329        103
F6    0.552   -1.408  0.816   0.003   0.209   0.065   -2998       -16883      1064        1734
H7    0.906   0.202   -1.174  0.282   0.107   0.131   1928        -1467       -2528       -28
H8    0.276   1.415   -0.272  0.074   -0.045  -0.012  205         -378        440         -13

Sum of the work: 3546 meV. Energy above the relaxed shape: 3202 meV